**Calculated effects of one substituent (gas phase, 298.15 K, ±0.6 kcal/mol)**

Bond dissociation enthalpy:

| substituent | molecule | product | bond dissociation enthalpy (kcal/mol) |
| --- | --- | --- | --- |
| acetoxy | COCCc1cccc(OC(C)=O)c1 | [CH2]OC + [CH2]c1cccc(OC(C)=O)c1 | 75.1 |
| tert-butyl | COCCc1cccc(C(C)(C)C)c1 | [CH2]OC + [CH2]c1cccc(C(C)(C)C)c1 | 74.7 |
| cyano | COCCc1cccc(C#N)c1 | [CH2]OC + [CH2]c1cccc(C#N)c1 | 75.4 |
| hydroxymethyl | COCCc1cccc(CO)c1 | [CH2]OC + [CH2]c1cccc(CO)c1 | 74.8 |
| methyl | COCCc1cccc(C)c1 | [CH2]OC + [CH2]c1cccc(C)c1 | 74.7 |
| bromo | COCCc1cccc(Br)c1 | [CH2]OC + [CH2]c1cccc(Br)c1 | 74.9 |
| benzyl | COCCc1cccc(Cc2ccccc2)c1 | [CH2]OC + [CH2]c1cccc(Cc2ccccc2)c1 | 74.8 |
| methylsulfonyl | COCCc1cccc(S(C)(=O)=O)c1 | [CH2]OC + [CH2]c1cccc(S(C)(=O)=O)c1 | 75.5 |
| acetyl | COCCc1cccc(C(C)=O)c1 | [CH2]OC + [CH2]c1cccc(C(C)=O)c1 | 75.1 |
| carbamoyl | COCCc1cccc(C(N)=O)c1 | [CH2]OC + [CH2]c1cccc(C(N)=O)c1 | 75.4 |
| carboxy | COCCc1cccc(C(=O)O)c1 | [CH2]OC + [CH2]c1cccc(C(=O)O)c1 | 75.2 |
| dimethylamino | COCCc1cccc(N(C)C)c1 | [CH2]OC + [CH2]c1cccc(N(C)C)c1 | 75.0 |
| ethynyl | C#Cc1cccc(CCOC)c1 | C#Cc1cccc([CH2])c1 + [CH2]OC | 75.0 |
| ethyl | CCc1cccc(CCOC)c1 | [CH2]c1cccc(CC)c1 + [CH2]OC | 74.8 |
| methylthio | COCCc1cccc(SC)c1 | [CH2]OC + [CH2]c1cccc(SC)c1 | 74.8 |
| H | COCCc1ccccc1 | [CH2]OC + [CH2]c1ccccc1 | 74.7 |
| vinyl | C=Cc1cccc(CCOC)c1 | [CH2]c1cccc(C=C)c1 + [CH2]OC | 74.7 |
| methoxy | COCCc1cccc(OC)c1 | [CH2]OC + [CH2]c1cccc(OC)c1 | 74.6 |
| cyclopropyl | COCCc1cccc(C2CC2)c1 | [CH2]OC + [CH2]c1cccc(C2CC2)c1 | 74.4 |
| amino | COCCc1cccc(N)c1 | [CH2]OC + [CH2]c1cccc(N)c1 | 74.9 |
| hydroxy | COCCc1cccc(O)c1 | [CH2]OC + [CH2]c1cccc(O)c1 | 74.7 |
| formyl | COCCc1cccc(C=O)c1 | [CH2]OC + [CH2]c1cccc(C=O)c1 | 75.2 |
| phenyl | COCCc1cccc(-c2ccccc2)c1 | [CH2]OC + [CH2]c1cccc(-c2ccccc2)c1 | 74.9 |
| acetamido | COCCc1cccc(NC(C)=O)c1 | [CH2]OC + [CH2]c1cccc(NC(C)=O)c1 | 75.0 |
| isopropyl | COCCc1cccc(C(C)C)c1 | [CH2]OC + [CH2]c1cccc(C(C)C)c1 | 74.7 |
| mercapto | COCCc1cccc(S)c1 | [CH2]OC + [CH2]c1cccc(S)c1 | 74.8 |
| methoxycarbonyl | COCCc1cccc(C(=O)OC)c1 | [CH2]OC + [CH2]c1cccc(C(=O)OC)c1 | 75.1 |
| fluoro | COCCc1cccc(F)c1 | [CH2]OC + [CH2]c1cccc(F)c1 | 74.8 |
| trifluoromethyl | COCCc1cccc(C(F)(F)F)c1 | [CH2]OC + [CH2]c1cccc(C(F)(F)F)c1 | 75.1 |
| aminomethyl | COCCc1cccc(CN)c1 | [CH2]OC + [CH2]c1cccc(CN)c1 | 74.7 |
| nitro | COCCc1cccc([N+](=O)[O-])c1 | [CH2]OC + [CH2]c1cccc([N+](=O)[O-])c1 | 75.5 |
| chloro | COCCc1cccc(Cl)c1 | [CH2]OC + [CH2]c1cccc(Cl)c1 | 74.9 |

Proton affinity:

| substituent | molecule | product | proton affinity (kcal/mol) |
| --- | --- | --- | --- |
| acetyl | CC(=O)Oc1cnc(C(C)=O)cn1 | CC(=O)Oc1cnc(C(C)=O)c[nH+]1 | 212.6 |
| benzyl | CC(=O)Oc1cnc(Cc2ccccc2)cn1 | CC(=O)Oc1cnc(Cc2ccccc2)c[nH+]1 | 220.5 |
| acetamido | CC(=O)Nc1cnc(OC(C)=O)cn1 | CC(=O)Nc1c[nH+]c(OC(C)=O)cn1 | 220.0 |
| H | CC(=O)Oc1cnccn1 | CC(=O)Oc1cncc[nH+]1 | 214.1 |
| cyano | CC(=O)Oc1cnc(C#N)cn1 | CC(=O)Oc1cnc(C#N)c[nH+]1 | 203.2 |
| mercapto | CC(=O)Oc1cnc(S)cn1 | CC(=O)Oc1cnc(S)c[nH+]1 | 214.1 |
| carboxy | CC(=O)Oc1cnc(C(=O)O)cn1 | CC(=O)Oc1cnc(C(=O)O)c[nH+]1 | 209.0 |
| trifluoromethyl | CC(=O)Oc1cnc(C(F)(F)F)cn1 | CC(=O)Oc1cnc(C(F)(F)F)c[nH+]1 | 206.8 |
| amino | CC(=O)Oc1cnc(N)cn1 | CC(=O)Oc1cnc(N)c[nH+]1 | 220.1 |
| bromo | CC(=O)Oc1cnc(Br)cn1 | CC(=O)Oc1cnc(Br)c[nH+]1 | 210.1 |
| dimethylamino | CC(=O)Oc1cnc(N(C)C)cn1 | CC(=O)Oc1cnc(N(C)C)c[nH+]1 | 224.4 |
| methylsulfonyl | CC(=O)Oc1cnc(S(C)(=O)=O)cn1 | CC(=O)Oc1cnc(S(C)(=O)=O)c[nH+]1 | 207.9 |
| isopropyl | CC(=O)Oc1cnc(C(C)C)cn1 | CC(=O)Oc1cnc(C(C)C)c[nH+]1 | 218.7 |
| ethyl | CCc1cnc(OC(C)=O)cn1 | CCc1c[nH+]c(OC(C)=O)cn1 | 218.1 |
| methoxycarbonyl | COC(=O)c1cnc(OC(C)=O)cn1 | COC(=O)c1c[nH+]c(OC(C)=O)cn1 | 213.5 |
| methylthio | CSc1cnc(OC(C)=O)cn1 | CSc1c[nH+]c(OC(C)=O)cn1 | 217.1 |
| chloro | CC(=O)Oc1cnc(Cl)cn1 | CC(=O)Oc1cnc(Cl)c[nH+]1 | 209.6 |
| hydroxymethyl | CC(=O)Oc1cnc(CO)cn1 | CC(=O)Oc1cnc(CO)c[nH+]1 | 218.2 |
| ethynyl | C#Cc1cnc(OC(C)=O)cn1 | C#Cc1c[nH+]c(OC(C)=O)cn1 | 213.3 |
| aminomethyl | CC(=O)Oc1cnc(CN)cn1 | CC(=O)Oc1cnc(CN)c[nH+]1 | 220.5 |
| formyl | CC(=O)Oc1cnc(C=O)cn1 | CC(=O)Oc1cnc(C=O)c[nH+]1 | 209.6 |
| vinyl | C=Cc1cnc(OC(C)=O)cn1 | C=Cc1c[nH+]c(OC(C)=O)cn1 | 217.2 |
| tert-butyl | CC(=O)Oc1cnc(C(C)(C)C)cn1 | CC(=O)Oc1cnc(C(C)(C)C)c[nH+]1 | 219.8 |
| nitro | CC(=O)Oc1cnc([N+](=O)[O-])cn1 | CC(=O)Oc1cnc([N+](=O)[O-])c[nH+]1 | 202.5 |
| hydroxy | CC(=O)Oc1cnc(O)cn1 | CC(=O)Oc1cnc(O)c[nH+]1 | 214.4 |
| phenyl | CC(=O)Oc1cnc(-c2ccccc2)cn1 | CC(=O)Oc1cnc(-c2ccccc2)c[nH+]1 | 218.8 |
| carbamoyl | CC(=O)Oc1cnc(C(N)=O)cn1 | CC(=O)Oc1cnc(C(N)=O)c[nH+]1 | 212.8 |
| fluoro | CC(=O)Oc1cnc(F)cn1 | CC(=O)Oc1cnc(F)c[nH+]1 | 208.1 |
| cyclopropyl | CC(=O)Oc1cnc(C2CC2)cn1 | CC(=O)Oc1cnc(C2CC2)c[nH+]1 | 219.3 |
| methoxy | COc1cnc(OC(C)=O)cn1 | COc1c[nH+]c(OC(C)=O)cn1 | 217.2 |